Bonds broken and formed, calculated (gas phase, 298.15 K, bond dissociation enthalpies in kJ/mol, from a machine-learned potential, ±2 kJ/mol):

C#Cc1cnc(S(C)(=O)=O)cn1 + methane, C -> dimethyl sulfone, CS(C)(=O)=O + C#Cc1cnccn1; broken S-C in C#Cc1cnc(S(C)(=O)=O)cn1 313.6, C-H in methane, C 438.0; formed S-C in dimethyl sulfone, CS(C)(=O)=O 302.3, C-H in C#Cc1cnccn1 452.4; ΔH 751.6 - 754.7 = -3.1 kJ/mol